Computed conformers of NC(=O)[C@]1(S)CCC[C@H](S(=O)(=O)[C@H]2CCCCN2)N1 (gas phase, atoms numbered as in the SMILES, hydrogens last, ±0.4 kJ/mol)

conformer,shape,energy above the lowest (kJ/mol)
1,H20-N1-C2-O3 7°; N1-C2-C4-S5 21°; C2-C4-S5-H22 -93°; C8-C9-S10-O11 -76°; C9-S10-C13-C14 170°; C2 on C4 equatorial; S5 on C4 axial; S10 on C9 equatorial; S10 on C13 equatorial,0.00
2,H20-N1-C2-O3 -167°; N1-C2-C4-S5 -99°; C2-C4-S5-H22 -54°; C8-C9-S10-O11 -68°; C9-S10-C13-C14 -161°; C2 on C4 equatorial; S5 on C4 axial; S10 on C9 equatorial; S10 on C13 equatorial,7.09
3,H20-N1-C2-O3 0°; N1-C2-C4-S5 -88°; C2-C4-S5-H22 65°; C8-C9-S10-O11 165°; C9-S10-C13-C14 160°; C2 on C4 equatorial; S5 on C4 axial; S10 on C9 equatorial; S10 on C13 equatorial,16.55
4,H20-N1-C2-O3 170°; N1-C2-C4-S5 25°; C2-C4-S5-H22 74°; C8-C9-S10-O11 162°; C9-S10-C13-C14 158°; C2 on C4 equatorial; S5 on C4 axial; S10 on C9 equatorial; S10 on C13 equatorial,18.48